Bond lengths and angles of CC[C@H]1O[C@H]1Br, computed (gas phase, atoms numbered as in the SMILES, hydrogens last)

bond	length (Å)
C1-C2	1.524
C2-C3	1.497
C3-O4	1.449
O4-C5	1.394
C5-Br6	1.919
C5-C3	1.459
C1-H7	1.090
C1-H8	1.089
C1-H9	1.088
C2-H10	1.091
C2-H11	1.088
C3-H12	1.086
C5-H13	1.081

angle	value (degrees)
C1-C2-C3	110.6
C2-C3-O4	117.7
C2-C3-C5	123.4
O4-C3-C5	57.3
C3-O4-C5	61.7
O4-C5-Br6	117.6
O4-C5-C3	61.0
Br6-C5-C3	121.4